**Computed bond lengths and angles (gas phase, atoms numbered as in the SMILES, hydrogens last)**

**N#C[C@H]1C[C@H](N)OC1=O**

bond: length (Å)
N1#C2: 1.156
C2-C3: 1.463
C3-C4: 1.527
C4-C5: 1.521
C5-N6: 1.409
C5-O7: 1.471
O7-C8: 1.344
C8=O9: 1.192
C8-C3: 1.539

angle: value (degrees)
N1-C2-C3: 177.5
C2-C3-C4: 111.8
C2-C3-C8: 109.6
C4-C3-C8: 102.2
C3-C4-C5: 102.8
C4-C5-N6: 113.1
C4-C5-O7: 103.8
N6-C5-O7: 112.5
C5-O7-C8: 111.4
O7-C8-O9: 124.4
O7-C8-C3: 109.0
O9-C8-C3: 126.7

**N#C[C@H]1C[C@@H](O)C(=O)O1**

bond: length (Å)
N1#C2: 1.155
C2-C3: 1.463
C3-C4: 1.533
C4-C5: 1.515
C5-O6: 1.396
C5-C7: 1.519
C7=O8: 1.193
C7-O9: 1.357
O9-C3: 1.440

angle: value (degrees)
N1-C2-C3: 177.6
C2-C3-C4: 113.5
C2-C3-O9: 108.9
C4-C3-O9: 105.9
C3-C4-C5: 100.7
C4-C5-O6: 113.5
C4-C5-C7: 102.1
O6-C5-C7: 112.0
C5-C7-O8: 126.6
C5-C7-O9: 109.7
O8-C7-O9: 123.6
C7-O9-C3: 109.2

**N#C[C@H]1C[C@H](S)OC1=O**

bond: length (Å)
N1#C2: 1.155
C2-C3: 1.455
C3-C4: 1.528
C4-C5: 1.527
C5-S6: 1.812
C5-O7: 1.429
O7-C8: 1.359
C8=O9: 1.188
C8-C3: 1.533

angle: value (degrees)
N1-C2-C3: 177.9
C2-C3-C4: 114.7
C2-C3-C8: 112.6
C4-C3-C8: 102.9
C3-C4-C5: 101.2
C4-C5-S6: 109.2
C4-C5-O7: 105.4
S6-C5-O7: 111.6
C5-O7-C8: 111.1
O7-C8-O9: 123.4
O7-C8-C3: 108.4
O9-C8-C3: 128.2

**N#C[C@H]1C[C@H]([N+](=O)[O-])C(=O)O1**

bond: length (Å)
N1#C2: 1.155
C2-C3: 1.464
C3-C4: 1.537
C4-C5: 1.515
C5-N6: 1.499
N6=O7: 1.214
N6-O8: 1.224
C5-C9: 1.534
C9=O10: 1.187
C9-O11: 1.355
O11-C3: 1.432

angle: value (degrees)
N1-C2-C3: 177.3
C2-C3-C4: 112.7
C2-C3-O11: 108.9
C4-C3-O11: 105.8
C3-C4-C5: 102.7
C4-C5-N6: 111.2
C4-C5-C9: 103.7
N6-C5-C9: 107.4
C5-N6-O7: 117.8
C5-N6-O8: 115.9
O7-N6-O8: 126.3
C5-C9-O10: 127.0
C5-C9-O11: 109.3
O10-C9-O11: 123.7

**N#C[C@H]1C[C@@H]([N+](=O)[O-])C(=O)O1**

bond: length (Å)
N1#C2: 1.155
C2-C3: 1.463
C3-C4: 1.535
C4-C5: 1.512
C5-N6: 1.495
N6=O7: 1.217
N6-O8: 1.219
C5-C9: 1.531
C9=O10: 1.186
C9-O11: 1.359
O11-C3: 1.433

angle: value (degrees)
N1-C2-C3: 177.3
C2-C3-C4: 113.0
C2-C3-O11: 109.3
C4-C3-O11: 106.0
C3-C4-C5: 100.9
C4-C5-N6: 114.1
C4-C5-C9: 103.5
N6-C5-C9: 109.0
C5-N6-O7: 116.7
C5-N6-O8: 116.9
O7-N6-O8: 126.4
C5-C9-O10: 127.9
C5-C9-O11: 108.4
O10-C9-O11: 123.8

**N#C[C@H]1C[C@H]([N+](=O)[O-])OC1=O**

bond: length (Å)
N1#C2: 1.155
C2-C3: 1.456
C3-C4: 1.530
C4-C5: 1.525
C5-N6: 1.518
N6=O7: 1.218
N6-O8: 1.217
C5-O9: 1.390
O9-C10: 1.376
C10=O11: 1.182
C10-C3: 1.533

angle: value (degrees)
N1-C2-C3: 177.6
C2-C3-C4: 114.1
C2-C3-C10: 112.1
C4-C3-C10: 103.2
C3-C4-C5: 101.6
C4-C5-N6: 108.1
C4-C5-O9: 107.3
N6-C5-O9: 109.1
C5-N6-O7: 116.9
C5-N6-O8: 116.1
O7-N6-O8: 126.9
C5-O9-C10: 111.2
O9-C10-O11: 122.7
O9-C10-C3: 108.3